**Computed reaction enthalpies from bond strengths (gas phase, 298.15 K, bond dissociation enthalpies in kJ/mol, machine-learned potential, ±2 kJ/mol)**

CC(=O)NCC=CCC(F)(F)F + ClCl (chlorine) → Cl (hydrogen chloride) + CC(=O)NC(Cl)C=CCC(F)(F)F; broken H-C in CC(=O)NCC=CCC(F)(F)F 334.0, Cl-Cl in ClCl (chlorine) 242.0; formed H-Cl in Cl (hydrogen chloride) 431.1, C-Cl in CC(=O)NC(Cl)C=CCC(F)(F)F 270.7; ΔH 576.0 - 701.8 = -125.8 kJ/mol